Heats of reaction, computed (isolated molecules, 298.15 K, from a machine-learned potential, ±0.03 eV)

{"reaction": "CS(=O)(=O)c1ccnc(C2CC2)n1 + chlorine, ClCl ⇌ CS(=O)(=O)c1cc(Cl)nc(C2CC2)n1 + hydrogen chloride, Cl", "type": "chlorination of the aromatic ring", "delta_h_ev": -1.316, "gibbs_energy_of_reaction_ev": -1.291}
{"reaction": "CS(=O)(=O)c1ccnc(C=O)n1 + hydrogen peroxide, OO ⇌ CS(=O)(=O)c1ccnc(C(=O)O)n1 + water, O", "type": "oxidation of the C(=O)-H group with hydrogen peroxide", "delta_h_ev": -3.740, "gibbs_energy_of_reaction_ev": -3.664}
{"reaction": "CS(=O)(=O)c1ccnc(S(C)(=O)=O)n1 + nitric acid, O[N+](=O)[O-] ⇌ CS(=O)(=O)c1ncc([N+](=O)[O-])c(S(C)(=O)=O)n1 + water, O", "type": "nitration of the aromatic ring with nitric acid", "delta_h_ev": -0.705, "gibbs_energy_of_reaction_ev": -0.634}